Computed conformers of COC(=O)C[C@H](CN)CC#N (gas phase, atoms numbered as in the SMILES, hydrogens last, from a machine-learned potential, ±0.004 eV):

conformer	shape	relative energy (eV)
1	C1-O2-C3-O4 0°; O2-C3-C5-C6 -175°; C3-C5-C6-C7 -167°; C5-C6-C7-N8 63°; C6-C7-N8-H20 -168°	0.000
2	C1-O2-C3-O4 0°; O2-C3-C5-C6 -84°; C3-C5-C6-C7 -52°; C5-C6-C7-N8 -55°; C6-C7-N8-H20 -161°	0.008
3	C1-O2-C3-O4 0°; O2-C3-C5-C6 -177°; C3-C5-C6-C7 -169°; C5-C6-C7-N8 -178°; C6-C7-N8-H20 -158°	0.016
4	C1-O2-C3-O4 1°; O2-C3-C5-C6 -176°; C3-C5-C6-C7 -171°; C5-C6-C7-N8 -66°; C6-C7-N8-H20 -88°	0.032
5	C1-O2-C3-O4 -2°; O2-C3-C5-C6 160°; C3-C5-C6-C7 -66°; C5-C6-C7-N8 -61°; C6-C7-N8-H20 -159°	0.048